Geometry and vibrations (calculated, gas phase, Å, at the energy minimum):

CC(=O)NNC(=S)Nc1ccc(Cl)cc1, C9H10ClN3OS:

Harmonic vibrations (cm^-1): 23, 27, 46, 66, 81, 92, 112, 170, 234, 248, 276, 294, 311, 382, 419, 425, 451, 460, 485, 512, 533, 606, 610, 624, 646, 666, 693, 724, 826, 841, 855, 874, 964, 983, 985, 1020, 1034, 1062, 1123, 1124, 1194, 1219, 1243, 1250, 1278, 1308, 1330, 1352, 1411, 1435, 1474, 1481, 1510, 1522, 1542, 1610, 1627, 1647, 1731, 3062, 3148, 3154, 3191, 3202, 3216, 3219, 3501, 3519, 3627
Zero-point energy: 117.1 kcal/mol
Entropy at 298.15 K (vibrations below 60 cm^-1 counted as 60): 524.3 J/(mol K)
Rotational constants (GHz): 0.763, 0.229, 0.184

25
CC(=O)NNC(=S)Nc1ccc(Cl)cc1 C9H10ClN3OS
C 1.8979 1.8353 -2.6951
N -0.4304 -0.4317 1.1248
H 2.8787 0.2229 -3.7098
H 2.5918 -1.3034 0.7751
C 1.3243 2.2861 -1.5144
C 2.4347 0.5576 -2.7845
H 0.8802 1.8093 0.5266
H 0.9243 3.2871 -1.4572
S 0.8674 -2.1963 2.6122
N -1.5835 -0.8090 1.7832
H -3.7688 -1.5747 2.7424
H -0.6351 0.0407 0.2509
C 1.2897 1.4493 -0.4061
C 0.7235 -1.0624 1.3951
H 2.7668 -1.2897 -1.7481
C -3.9873 -1.0427 1.8198
H -1.4352 -1.5619 2.4456
C 1.7999 0.1544 -0.4908
C 2.3738 -0.2843 -1.6831
N 1.7917 -0.7126 0.6252
C -2.7507 -0.5070 1.1596
O -2.7570 0.1795 0.1486
H -4.4873 -1.7119 1.1232
Cl 1.9481 2.8783 -4.0721
H -4.6576 -0.2129 2.0289

CC(=O)NNC(=S)Nc1cccs1, C7H9N3OS2:

Harmonic vibrations (cm^-1): 18, 38, 40, 56, 80, 93, 134, 240, 259, 261, 320, 352, 400, 425, 440, 501, 504, 572, 596, 612, 626, 632, 658, 716, 748, 772, 835, 870, 877, 924, 983, 1020, 1056, 1061, 1102, 1185, 1224, 1251, 1268, 1279, 1344, 1395, 1411, 1473, 1476, 1480, 1506, 1519, 1587, 1620, 1732, 3062, 3148, 3154, 3219, 3232, 3255, 3520, 3544, 3627
Zero-point energy: 102.0 kcal/mol
Entropy at 298.15 K (vibrations below 60 cm^-1 counted as 60): 497.3 J/(mol K)
Rotational constants (GHz): 0.864, 0.399, 0.300

22
CC(=O)NNC(=S)Nc1cccs1 C7H9N3OS2
H -2.2537 3.5261 -1.8757
C -1.8521 2.6611 -2.3983
O -0.0452 2.2592 -0.8572
S -2.0357 -2.2951 -1.3624
C 1.9768 -0.6779 3.2483
C -1.0431 1.8480 -1.4299
C 0.8858 -1.6404 1.2608
C 2.7276 -0.5274 2.1169
C 2.1006 -1.0834 0.9703
H 3.6929 -0.0471 2.1040
H 0.0241 0.2877 0.0513
C -0.8884 -1.5317 -0.4221
H -1.1920 3.0188 -3.1842
H -0.1888 -3.2217 0.3916
H 2.2217 -0.3675 4.2496
H 2.5183 -1.0847 -0.0250
H -2.6699 2.0940 -2.8360
S 0.4954 -1.4715 2.9366
N -0.0150 -2.2318 0.3613
N -1.5221 0.6032 -1.1817
N -0.7571 -0.2015 -0.3681
H -2.1799 0.0837 -1.7502

CC(=O)NNC(N)=S, C3H7N3OS:

Harmonic vibrations (cm^-1): 50, 74, 89, 147, 286, 307, 312, 351, 462, 474, 509, 564, 598, 605, 640, 703, 836, 859, 1032, 1037, 1060, 1225, 1289, 1332, 1414, 1440, 1466, 1476, 1492, 1526, 1626, 1791, 3056, 3127, 3180, 3581, 3592, 3602, 3741
Zero-point energy: 72.8 kcal/mol
Entropy at 298.15 K (vibrations below 60 cm^-1 counted as 60): 397.2 J/(mol K)
Rotational constants (GHz): 4.101, 0.878, 0.839

15
CC(=O)NNC(N)=S C3H7N3OS
S -0.8893 -1.7139 2.4550
H -1.8693 1.0704 -0.4891
H -1.1850 -0.4333 -1.0809
O 0.7355 1.9348 -1.8738
N 0.8746 -1.7918 0.4704
C 0.1198 -1.0683 1.3123
N 0.8648 0.8571 0.0930
H -0.4473 0.8285 1.6931
C -1.1911 0.6455 -1.2286
H 1.6898 1.3997 0.2997
N 0.2210 0.2874 1.1688
C 0.1869 1.2218 -1.0665
H -1.5435 0.8882 -2.2244
H 0.9010 -2.7829 0.6134
H 1.5322 -1.3433 -0.1423

CC(=O)ONC(=S)NBr, C3H5BrN2O2S:

Harmonic vibrations (cm^-1): 41, 63, 78, 93, 117, 165, 264, 300, 342, 387, 478, 507, 579, 608, 644, 718, 760, 813, 878, 1018, 1068, 1136, 1223, 1233, 1312, 1407, 1425, 1480, 1484, 1513, 1842, 3067, 3148, 3186, 3518, 3581
Zero-point energy: 57.9 kcal/mol
Entropy at 298.15 K (vibrations below 60 cm^-1 counted as 60): 436.2 J/(mol K)
Rotational constants (GHz): 1.637, 0.537, 0.439

14
CC(=O)ONC(=S)NBr C3H5BrN2O2S
O -1.5721 -0.4036 -0.2161
N 0.6285 0.8491 -0.6752
H -1.4100 1.1317 2.5808
C -1.5131 0.1445 2.1396
Br 0.8375 0.1655 -3.6024
H -0.0642 1.0137 -1.3969
N 1.8768 -0.4083 -2.1500
H 2.2300 -1.3403 -2.3159
H -2.5386 -0.2017 2.1946
S 1.9804 -1.2506 0.3172
C 1.4228 -0.2560 -0.8619
O 0.0569 0.9404 0.5876
C -1.0719 0.1549 0.7148
H -0.8629 -0.5394 2.6838

CC(=O)ONC(=S)NCCO, C5H10N2O3S:

Harmonic vibrations (cm^-1): 6, 24, 32, 65, 78, 100, 143, 231, 250, 272, 307, 347, 373, 480, 503, 536, 585, 595, 629, 668, 711, 790, 897, 916, 956, 992, 1045, 1071, 1091, 1106, 1149, 1200, 1247, 1266, 1273, 1340, 1376, 1406, 1418, 1452, 1462, 1481, 1488, 1495, 1523, 1584, 1824, 3024, 3069, 3069, 3085, 3141, 3148, 3185, 3491, 3622, 3866
Zero-point energy: 103.6 kcal/mol
Entropy at 298.15 K (vibrations below 60 cm^-1 counted as 60): 479.9 J/(mol K)
Rotational constants (GHz): 1.364, 0.531, 0.411

21
CC(=O)ONC(=S)NCCO C5H10N2O3S
H 2.8742 -1.9865 -1.8200
H 3.2641 -0.2775 -1.6407
C -1.5471 1.6508 0.0605
H -0.2833 0.1411 -0.7067
H -1.5190 2.2178 0.9875
H -3.1807 0.4003 0.6345
H -1.2711 2.2985 -0.7703
H -3.6971 -0.0925 -1.5228
H 4.3765 -1.4960 -0.9890
O 1.2694 -1.2204 -0.0518
O 3.1125 -1.1714 1.2412
C 2.6191 -1.2068 0.1491
C 3.3346 -1.2534 -1.1636
C -2.9316 1.0935 -0.1711
N -0.5619 0.5928 0.1484
H -3.6569 1.9113 -0.1740
C -0.2508 -0.0164 1.2950
H 1.1839 -1.2608 1.9433
S -0.7628 0.4067 2.8113
N 0.5302 -1.1646 1.1703
O -2.9023 0.4336 -1.4312